Computed geometry (isolated molecules, Å, at the energy minimum)

**FC1=NCCO1, C3H4FNO**

Rotational constants (GHz): 8.146, 3.614, 2.587

10
C3H4FNO
C -0.533 0.475 -0.701
H -1.462 1.023 -0.569
C -0.516 -0.845 0.102
H -0.472 -1.738 -0.513
O 0.712 -0.770 0.865
C 1.162 0.469 0.630
F 2.239 0.743 1.312
H -0.382 0.313 -1.767
H -1.338 -0.923 0.809
N 0.591 1.254 -0.167

**CO/C(CN)=N/Cc1cccs1, C8H12N2OS**

Rotational constants (GHz): 1.428, 0.553, 0.501

24
C8H12N2OS
H -2.366 0.901 -1.048
H 2.444 1.135 -1.175
H 1.421 -2.476 -3.367
C -1.347 0.493 0.782
C -1.467 -0.759 2.913
O 1.417 -0.894 -2.128
H -1.586 -1.528 3.658
C 1.587 0.844 -0.570
N 2.071 0.166 0.629
H 1.069 1.750 -0.267
C -1.347 0.893 -0.664
H 1.287 -0.087 1.219
H 2.537 -0.694 0.367
H -0.928 0.982 4.067
H -0.974 1.919 -0.728
H 0.073 -1.335 -3.645
S -1.702 -1.124 1.255
C 0.681 -0.013 -1.421
C -1.058 1.267 1.871
C 0.678 -1.842 -2.896
N -0.587 -0.037 -1.493
H -0.794 2.311 1.794
C -1.128 0.549 3.099
H 0.021 -2.423 -2.253

**CO/C(CN)=N\Cc1cccs1, C8H12N2OS**

Rotational constants (GHz): 1.781, 0.406, 0.334

24
C8H12N2OS
C -2.281 -0.711 2.761
H -2.929 -1.580 2.710
N 0.062 0.275 0.263
H 1.475 1.844 1.880
H 0.016 -1.755 -0.265
H 0.349 2.744 1.191
H 1.912 -1.285 -4.945
H 0.104 -2.161 -3.242
H -1.640 -0.794 3.637
C 2.403 0.242 -3.500
C -0.178 -0.776 -0.711
S 1.858 0.694 -1.941
H 3.187 0.801 -3.983
C 0.704 -0.577 -1.907
N 0.598 2.311 2.072
H -2.892 0.187 2.836
C -0.398 1.313 2.395
O -1.524 -0.727 1.555
H -0.116 0.823 3.329
C 1.725 -0.842 -3.979
H -1.227 -0.779 -1.021
C -0.608 0.253 1.334
H -1.348 1.813 2.591
C 0.748 -1.312 -3.060

**CC(C)S(C)(=O)=O, C4H10O2S**

Rotational constants (GHz): 3.051, 2.045, 1.689

17
C4H10O2S
C 1.957 1.051 0.186
O 1.570 -1.340 1.095
H -2.206 1.034 -0.510
C -1.367 -1.432 0.322
H -1.032 0.459 -1.700
H 1.738 1.483 1.159
H -0.965 -2.124 1.057
H -0.620 0.320 1.335
H -1.309 -1.893 -0.663
H -2.414 -1.240 0.553
H 1.673 1.714 -0.625
C -1.146 0.869 -0.698
S 1.115 -0.496 0.028
H -0.646 1.834 -0.655
H 3.014 0.805 0.118
C -0.607 -0.112 0.332
O 1.246 -0.932 -1.334

**CC[C@H]1C[C@@H](C#N)CCC1=O, C9H13NO**

Rotational constants (GHz): 2.044, 0.684, 0.552

24
C9H13NO
C -0.256 1.293 -1.883
O 1.173 1.634 1.225
H 2.027 -0.358 2.624
H -0.443 0.053 2.490
H 1.548 2.281 -1.168
C -1.143 -0.418 -0.250
C 0.191 -0.440 0.510
C 1.314 -1.179 2.662
H -0.910 2.066 -1.475
H 0.830 -1.191 0.028
H 1.756 0.576 -1.602
H -1.627 -1.391 -0.161
H 1.763 -2.049 2.180
H -0.104 1.521 -2.937
C -2.223 -0.082 -2.439
C 0.872 0.904 0.307
N -3.239 -0.081 -2.991
C 0.009 -0.797 1.977
H -0.311 -0.834 -2.188
H -0.698 -1.627 2.044
H 1.145 -1.430 3.708
H -1.812 0.318 0.204
C -0.942 -0.067 -1.728
C 1.080 1.300 -1.137

**CCCCSC, C5H12S**

Rotational constants (GHz): 7.087, 1.087, 1.015

18
C5H12S
H -0.861 -1.223 -0.042
H -2.478 1.421 -0.343
H 0.842 -0.103 2.639
C 1.183 -0.643 -0.307
H 2.352 -0.819 3.215
H -0.651 -0.106 -2.271
H 1.343 -1.249 -1.200
H -2.663 1.362 -2.095
S 1.870 -1.616 1.049
H 2.408 0.508 2.046
C -0.817 0.479 -1.363
H -0.449 0.288 0.743
C -2.296 0.812 -1.230
H 1.783 0.263 -0.420
C 1.855 -0.378 2.355
H -2.890 -0.097 -1.134
H -0.240 1.400 -1.478
C -0.291 -0.300 -0.164